Electron affinities of radicals, calculated (gas phase, 298.15 K, ±2 kJ/mol)

{"radical": "C=CCOC(=O)[C](N)CN", "anion": "C=CCOC(=O)[C-](N)CN", "electron_affinity_kj_per_mol": 108}
{"radical": "C=CCOC(=O)C([NH])CN", "anion": "C=CCOC(=O)C([NH-])CN", "electron_affinity_kj_per_mol": 142}
{"radical": "C=CCOC(=O)C(N)C[NH]", "anion": "C=CCOC(=O)C(N)C[NH-]", "electron_affinity_kj_per_mol": 127}
{"radical": "C=CCOC(=O)[C](N)NC(C)=O", "anion": "C=CCOC(=O)[C-](N)NC(C)=O", "electron_affinity_kj_per_mol": 152}
{"radical": "C=CCOC(=O)C([NH])NC(C)=O", "anion": "C=CCOC(=O)C([NH-])NC(C)=O", "electron_affinity_kj_per_mol": 180}
{"radical": "C=CCOC(=O)C(N)[N]C(C)=O", "anion": "C=CCOC(=O)C(N)[N-]C(C)=O", "electron_affinity_kj_per_mol": 300}
{"radical": "[CH2]C(=O)NC(N)C(=O)OCC=C", "anion": "C=CCOC(=O)C(N)NC([CH2-])=O", "electron_affinity_kj_per_mol": 186}
{"radical": "C=CCOC(=O)[C](N)O", "anion": "C=CCOC(=O)[C-](N)O", "electron_affinity_kj_per_mol": 83}
{"radical": "C=CCOC(=O)C([NH])O", "anion": "C=CCOC(=O)C([NH-])O", "electron_affinity_kj_per_mol": 176}
{"radical": "C=CCOC(=O)C(N)[O]", "anion": "C=CCOC(=O)C(N)[O-]", "electron_affinity_kj_per_mol": 253}